Reaction energies, computed (isolated molecules, 298.15 K, ±3 kJ/mol)

reaction: type | ΔH (kJ/mol) | ΔG (kJ/mol) | log10 K
- CSCC#CCSC + chlorine (ClCl) → CSCC#CC(Cl)SC + hydrogen chloride (Cl): chlorination of a saturated carbon | -110.2 | -109.0 | 19.1
- CSCC#CCSC + methane (C) → CC#CCSC + dimethyl sulfide (CSC): exchange of groups with methane | 10.9 | -1.9 | 0.3
- CSCC#CCSC + chlorine (ClCl) → CSCC#CCSCCl + hydrogen chloride (Cl): chlorination of a saturated carbon | -118.9 | -116.0 | 20.3
- CSCC#CCSC + methane (C) → C#CCSC + CCSC: exchange of groups with methane | 27.4 | 17.1 | -3.0
- CSCC#CCSC + hydrogen ([H][H]) → CSCC=CCSC: hydrogenation of the C#C bond to C=C | -176.7 | -136.7 | 24.0
- CSCC#CCSC + hydrogen peroxide (OO) → CSCC#CCS(C)=O + water (O): oxidation of the sulfur atom with hydrogen peroxide | -223.7 | -216.9 | 38.0
- N#Cc1nccc(O)n1 + water (O) → NC(=O)c1nccc(O)n1: addition of water to the C≡N bond | -96.0 | -48.9 | 8.6
- N#Cc1nccc(O)n1 + methane (C) → hydrogen cyanide (C#N) + Cc1nccc(O)n1: exchange of groups with methane | 1.5 | -3.0 | 0.5
- N#Cc1nccc(O)n1 + chlorine (ClCl) → N#Cc1ncc(Cl)c(O)n1 + hydrogen chloride (Cl): chlorination of the aromatic ring | -105.6 | -103.6 | 18.2
- N#Cc1nccc(O)n1 + nitric acid (O[N+](=O)[O-]) → N#Cc1ncc([N+](=O)[O-])c(O)n1 + water (O): nitration of the aromatic ring with nitric acid | -96.4 | -89.5 | 15.7
- N#Cc1nccc(O)n1 + nitric acid (O[N+](=O)[O-]) → N#Cc1nc(O)cc([N+](=O)[O-])n1 + water (O): nitration of the aromatic ring with nitric acid | -98.5 | -93.1 | 16.3
- N#Cc1nccc(O)n1 + chlorine (ClCl) → N#Cc1nc(O)cc(Cl)n1 + hydrogen chloride (Cl): chlorination of the aromatic ring | -121.4 | -119.4 | 20.9
- C=CC(C(C)=O)S(C)=O + methanol (CO) → C=CC(S(C)=O)C(C)(O)OC: addition of methanol to the carbonyl group | -50.6 | 7.3 | -1.3
- C=CC(C(C)=O)S(C)=O + hydrogen cyanide (C#N) → C=CC(S(C)=O)C(C)(O)C#N: addition of hydrogen cyanide to the carbonyl group | -51.2 | -1.3 | 0.2
- C=CC(C(C)=O)S(C)=O + hydrogen bromide (Br) → CC(=O)C(CCBr)S(C)=O: addition of hydrogen bromide to the C=C bond | -65.9 | -19.8 | 3.5
- C=CC(C(C)=O)S(C)=O + methane (C) → C=CC(C=O)S(C)=O + ethane (CC): exchange of groups with methane | 51.6 | 46.2 | -8.1
- C=CC(C(C)=O)S(C)=O + hydrogen ([H][H]) → CCC(C(C)=O)S(C)=O: hydrogenation of the C=C bond | -126.7 | -90.6 | 15.9
- C=CC(C(C)=O)S(C)=O + bromine (BrBr) → CC(=O)C(C(Br)CBr)S(C)=O: addition of bromine to the C=C bond | -102.2 | -52.6 | 9.2
- C=CC(C(C)=O)S(C)=O + hydrogen chloride (Cl) → CC(=O)C(C(C)Cl)S(C)=O: addition of hydrogen chloride to the C=C bond | -63.4 | -17.2 | 3.0
- C=CC(C(C)=O)S(C)=O + chlorine (ClCl) → C=CC(C(C)=O)S(=O)CCl + hydrogen chloride (Cl): chlorination of a saturated carbon | -97.8 | -95.3 | 16.7
- ClN1C=CC=CC1 + hydrogen bromide (Br) → ClN1C=CCC(Br)C1: addition of hydrogen bromide to the C=C bond | -65.4 | -20.1 | 3.5
- ClN1C=CC=CC1 + ethylene (C=C) → ClN1CC2C=CC1CC2: Diels-Alder reaction with ethylene | -132.4 | -74.9 | 13.1
- ClN1C=CC=CC1 + bromine (BrBr) → ClN1C=CC(Br)C(Br)C1: addition of bromine to the C=C bond | -114.7 | -66.7 | 11.7
- ClN1C=CC=CC1 + hydrogen ([H][H]) → ClN1CC=CCC1: hydrogenation of the C=C bond | -109.5 | -71.7 | 12.6
- ClN1C=CC=CC1 + hydrogen chloride (Cl) → ClC1CC=CN(Cl)C1: addition of hydrogen chloride to the C=C bond | -57.5 | -12.2 | 2.1
- ClN1C=CC=CC1 + hydrogen ([H][H]) → ClN1C=CCCC1: hydrogenation of the C=C bond | -116.1 | -78.8 | 13.8
- ClN1C=CC=CC1 + water (O) → OC1CC=CN(Cl)C1: addition of water to the C=C bond | -41.0 | 7.1 | -1.2
- ClN1C=CC=CC1 + hydrogen chloride (Cl) → ClC1CC=CCN1Cl: addition of hydrogen chloride to the C=C bond | -62.0 | -15.3 | 2.7
- CN(C)C(C=O)CO → CN(C)C(C=O)C=O + hydrogen ([H][H]): loss of hydrogen from the alcohol | 86.0 | 47.9 | -8.4
- CN(C)C(C=O)CO + methane (C) → acetaldehyde (CC=O) + CN(C)CCO: exchange of groups with methane | 5.8 | -4.1 | 0.7
- CN(C)C(C=O)CO → C=C(C=O)N(C)C + water (O): loss of water | 6.2 | -39.8 | 7.0
- CN(C)C(C=O)CO + chlorine (ClCl) → CN(C)C(Cl)(C=O)CO + hydrogen chloride (Cl): chlorination of a saturated carbon | -140.4 | -137.2 | 24.0
- CN(C)C(C=O)CO + methane (C) → formaldehyde (C=O) + CC(CO)N(C)C: exchange of groups with methane | 34.4 | 30.1 | -5.3
- CN(C)C(C=O)CO + methylamine (CN) → CN=CC(CO)N(C)C + water (O): imine formation with methylamine | -25.7 | -18.8 | 3.3
- CN(C)C(C=O)CO + methanol (CO) → COC(O)C(CO)N(C)C: addition of methanol to the carbonyl group | -56.6 | -1.3 | 0.2
- CN(C)C(C=O)CO + water (O) → CN(C)C(CO)C(O)O: hydration of the carbonyl group | -34.3 | 15.3 | -2.7
- Fc1cc(Cl)ccn1 + chlorine (ClCl) → Fc1cc(Cl)c(Cl)cn1 + hydrogen chloride (Cl): chlorination of the aromatic ring | -107.3 | -105.0 | 18.4
- Fc1cc(Cl)ccn1 + nitric acid (O[N+](=O)[O-]) → O=[N+]([O-])c1c(Cl)ccnc1F + water (O): nitration of the aromatic ring with nitric acid | -72.8 | -68.5 | 12.0
- Fc1cc(Cl)ccn1 + nitric acid (O[N+](=O)[O-]) → O=[N+]([O-])c1cnc(F)cc1Cl + water (O): nitration of the aromatic ring with nitric acid | -86.2 | -80.8 | 14.2
- Fc1cc(Cl)ccn1 + chlorine (ClCl) → Fc1cc(Cl)cc(Cl)n1 + hydrogen chloride (Cl): chlorination of the aromatic ring | -121.7 | -119.6 | 21.0
- C=CCC(CF)=NO + chlorine (ClCl) → C=CCC(=NO)C(F)Cl + hydrogen chloride (Cl): chlorination of a saturated carbon | -123.5 | -120.6 | 21.1
- C=CCC(CF)=NO + hydrogen ([H][H]) → CCCC(CF)=NO: hydrogenation of the C=C bond | -126.6 | -90.8 | 15.9
- C=CCC(CF)=NO + water (O) → OCCCC(CF)=NO: addition of water to the C=C bond | -44.0 | 6.9 | -1.2
- C=CCC(CF)=NO + bromine (BrBr) → ON=C(CF)CC(Br)CBr: addition of bromine to the C=C bond | -121.0 | -72.0 | 12.6
- C=CCC(CF)=NO + hydrogen chloride (Cl) → ON=C(CF)CCCCl: addition of hydrogen chloride to the C=C bond | -61.9 | -16.5 | 2.9
- C=CCC(CF)=NO + methane (C) → propene (C=CC) + CC(CF)=NO: exchange of groups with methane | 7.3 | -2.9 | 0.5
- C=CCC(CF)=NO + chlorine (ClCl) → C=CC(Cl)C(CF)=NO + hydrogen chloride (Cl): chlorination of a saturated carbon | -108.6 | -106.4 | 18.6
- C=CCC(CF)=NO + 1,3-butadiene (C=CC=C) → ON=C(CF)CC1CC=CCC1: Diels-Alder reaction with 1,3-butadiene | -167.1 | -104.6 | 18.3
- NC(=O)CNCCO → NC(=O)CNCC=O + hydrogen ([H][H]): loss of hydrogen from the alcohol | 78.5 | 39.6 | -6.9
- NC(=O)CNCCO → C=CNCC(N)=O + water (O): loss of water | 18.6 | -28.9 | 5.1
- NC(=O)CNCCO + chlorine (ClCl) → NC(=O)C(Cl)NCCO + hydrogen chloride (Cl): chlorination of a saturated carbon | -127.6 | -124.9 | 21.9
- NC(=O)CNCCO + methane (C) → ethanol (CCO) + CNCC(N)=O: exchange of groups with methane | 23.6 | 11.7 | -2.0
- NC(=O)CNCCO + chlorine (ClCl) → NC(=O)CNCC(O)Cl + hydrogen chloride (Cl): chlorination of a saturated carbon | -149.1 | -143.3 | 25.1
- NC(=O)CNCCO + water (O) → ammonia (N) + O=C(O)CNCCO: hydrolysis of the C(=O)-N bond | 7.8 | 9.0 | -1.6
- NC(=O)CNCCO + methane (C) → acetamide (CC(N)=O) + CNCCO: exchange of groups with methane | 23.0 | 6.8 | -1.2